Acidities, calculated (gas phase, 298.15 K, ±2 kJ/mol)

COC(=O)C1CC(CO)OC1=O:

| ion formed | atom | deprotonation enthalpy (kJ/mol) |
| --- | --- | --- |
| COC(=O)[C-]1CC(CO)OC1=O | C | 1423 |
| COC(=O)C1CC(C[O-])OC1=O | O | 1500 |

CC(=O)Nc1cc(N(C)C)c(NC(C)=O)o1:

| ion formed | atom | deprotonation enthalpy (kJ/mol) |
| --- | --- | --- |
| CC(=O)[N-]c1cc(N(C)C)c(NC(C)=O)o1 | N | 1411 |
| CC(=O)[N-]c1oc(NC(C)=O)cc1N(C)C | N | 1436 |
| [CH2-]C(=O)Nc1cc(N(C)C)c(NC(C)=O)o1 | C | 1511 |
| [CH2-]C(=O)Nc1oc(NC(C)=O)cc1N(C)C | C | 1541 |